Geometry (computed, gas phase, Å, at the energy minimum):

COC(=O)[C@H]1C[C@H]([N+](=O)[O-])CCC1=O, C8H11NO5:

Rotational constants (GHz): 1.352, 0.435, 0.387

25
C8H11NO5
C -1.41 -0.61 3.81
O -0.86 0.06 2.67
C -0.46 -0.76 1.70
O -0.47 -1.96 1.76
C 0.00 0.02 0.49
C 1.00 -0.79 -0.34
C 1.31 -0.19 -1.70
N 2.18 1.05 -1.58
O 2.52 1.57 -2.63
O 2.49 1.45 -0.47
C 0.06 0.18 -2.48
C -0.85 1.09 -1.66
C -1.20 0.42 -0.35
O -2.34 0.18 -0.02
H -2.28 -1.19 3.52
H -1.68 0.17 4.51
H -0.67 -1.28 4.25
H 0.48 0.95 0.83
H 1.92 -0.94 0.23
H 0.57 -1.78 -0.51
H 1.93 -0.87 -2.28
H 0.34 0.65 -3.42
H -0.46 -0.75 -2.71
H -0.34 2.03 -1.44
H -1.77 1.31 -2.19

COC(=O)[C@H]1C[C@H](c2ccccc2)CCC1=O, C14H16O3:

Rotational constants (GHz): 0.784, 0.279, 0.234

33
C14H16O3
C -0.49 -3.95 2.15
O 0.45 -3.22 1.35
C 0.65 -1.96 1.74
O 0.10 -1.46 2.69
C 1.61 -1.26 0.81
C 0.83 -0.66 -0.38
C 0.00 0.56 0.03
C -0.79 1.10 -1.13
C -2.18 1.19 -1.05
C -2.93 1.69 -2.11
C -2.29 2.11 -3.28
C -0.90 2.03 -3.37
C -0.16 1.53 -2.30
C 0.92 1.63 0.64
C 1.67 1.09 1.86
C 2.41 -0.18 1.53
O 3.58 -0.35 1.79
H -0.52 -4.95 1.72
H -1.46 -3.48 2.10
H -0.15 -3.99 3.18
H 2.32 -2.00 0.44
H 1.55 -0.36 -1.14
H 0.19 -1.43 -0.82
H -0.71 0.26 0.80
H -2.68 0.87 -0.15
H -4.00 1.76 -2.03
H -2.87 2.50 -4.10
H -0.40 2.35 -4.27
H 0.91 1.47 -2.39
H 0.34 2.50 0.92
H 1.64 1.95 -0.12
H 0.95 0.85 2.64
H 2.39 1.81 2.24

COC(=O)[C@H]1C[C@@H](c2ccccc2)CCC1=O, C14H16O3:

Rotational constants (GHz): 1.039, 0.227, 0.208

33
C14H16O3
C 2.52 -3.29 -3.32
O 1.77 -3.01 -2.14
C 1.39 -1.73 -2.01
O 1.71 -0.86 -2.77
C 0.49 -1.54 -0.81
C 0.53 -0.11 -0.28
C -0.44 0.09 0.88
C -0.37 1.49 1.44
C -0.06 1.69 2.79
C 0.01 2.97 3.32
C -0.24 4.08 2.51
C -0.54 3.89 1.17
C -0.61 2.60 0.64
C -1.86 -0.26 0.43
C -1.94 -1.70 -0.09
C -0.94 -1.92 -1.19
O -1.23 -2.33 -2.29
H 3.43 -2.70 -3.34
H 2.74 -4.35 -3.28
H 1.92 -3.06 -4.20
H 0.81 -2.24 -0.03
H 1.55 0.14 0.03
H 0.29 0.57 -1.10
H -0.16 -0.60 1.68
H 0.13 0.83 3.42
H 0.25 3.11 4.36
H -0.18 5.07 2.92
H -0.73 4.74 0.53
H -0.85 2.47 -0.41
H -2.56 -0.13 1.27
H -2.17 0.43 -0.35
H -2.93 -1.94 -0.47
H -1.71 -2.39 0.73

COC(=O)[C@H]1CCC(=O)[C@H](Br)C1, C8H11BrO3:

Rotational constants (GHz): 1.146, 0.379, 0.329

23
C8H11BrO3
C -3.29 1.77 -0.59
O -2.24 1.06 0.07
C -1.05 1.11 -0.55
O -0.86 1.71 -1.58
C -0.02 0.29 0.19
C -0.28 -1.20 -0.03
C 0.74 -2.06 0.72
C 2.15 -1.66 0.34
O 2.98 -2.45 -0.03
C 2.45 -0.18 0.40
Br 2.60 0.30 2.30
C 1.38 0.66 -0.28
H -3.03 2.82 -0.67
H -4.17 1.64 0.03
H -3.45 1.37 -1.59
H -0.13 0.51 1.25
H -0.23 -1.41 -1.10
H -1.29 -1.45 0.30
H 0.62 -3.12 0.50
H 0.62 -1.91 1.79
H 3.44 -0.00 -0.00
H 1.46 0.48 -1.35
H 1.59 1.72 -0.12

COC(=O)[C@H]1CCC(=O)[C@H](C(C)=O)C1, C10H14O4:

Rotational constants (GHz): 1.285, 0.425, 0.382

28
C10H14O4
C -3.14 1.66 2.00
O -2.55 1.51 0.70
C -1.75 0.43 0.57
O -1.54 -0.34 1.47
C -1.19 0.34 -0.83
C -0.35 1.58 -1.17
C 0.94 1.61 -0.34
C 1.72 0.33 -0.54
O 2.87 0.33 -0.91
C 0.94 -0.95 -0.26
C 1.77 -2.18 -0.59
C 2.86 -2.53 0.38
O 1.54 -2.84 -1.58
C -0.39 -0.94 -1.04
H -3.74 2.56 1.94
H -3.75 0.79 2.23
H -2.37 1.76 2.76
H -2.06 0.33 -1.50
H -0.93 2.48 -1.00
H -0.10 1.54 -2.23
H 0.69 1.69 0.72
H 1.57 2.45 -0.61
H 0.71 -0.95 0.81
H 3.52 -1.67 0.52
H 3.43 -3.37 0.01
H 2.42 -2.77 1.35
H -0.17 -1.05 -2.10
H -0.97 -1.81 -0.74

COC(=O)[C@H]1CCC(=O)[C@@H](C(C)=O)C1, C10H14O4:

Rotational constants (GHz): 1.210, 0.399, 0.326

28
C10H14O4
C 4.29 0.84 0.19
O 2.94 0.55 0.55
C 2.02 1.31 -0.07
O 2.30 2.18 -0.85
C 0.62 0.90 0.33
C -0.39 1.95 -0.11
C -1.81 1.53 0.30
C -2.14 0.15 -0.22
O -3.13 -0.08 -0.87
C -1.11 -0.93 0.12
C -1.48 -2.26 -0.52
C -2.63 -3.01 0.10
O -0.86 -2.68 -1.46
C 0.29 -0.46 -0.29
H 4.44 0.69 -0.88
H 4.54 1.87 0.44
H 4.90 0.15 0.76
H 0.62 0.80 1.42
H -0.15 2.92 0.33
H -0.34 2.07 -1.19
H -2.56 2.22 -0.06
H -1.87 1.49 1.40
H -1.14 -1.04 1.21
H -2.38 -3.27 1.13
H -3.51 -2.37 0.11
H -2.82 -3.91 -0.48
H 0.33 -0.39 -1.38
H 1.02 -1.21 0.01